Calculated bond strengths of CC(=O)c1ccc(S)cn1 (isolated molecules, 298.15 K, from a machine-learned potential, ±0.5 kcal/mol):

bond	radicals formed	bond dissociation enthalpy (kcal/mol)
C-C	[CH3] + O=[C]c1ccc(S)cn1	88.6
C-C	C[C]=O + Sc1cc[c]nc1	95.2
C-S	CC(=O)c1cc[c]cn1 + [SH]	88.5
C-H	[CH2]C(=O)c1ccc(S)cn1 + [H]	95.7
C-H	CC(=O)c1[c]cc(S)cn1 + [H]	115.0
C-H	CC(=O)c1c[c]c(S)cn1 + [H]	112.5
S-H	CC(=O)c1ccc([S])cn1 + [H]	81.6
C-H	CC(=O)c1ccc(S)[c]n1 + [H]	107.4